## Computed interaction energies (gas phase, molecules kept rigid in the shapes that they have in contact, zero with the same shapes far apart, machine-learned potential, ±0.4 kJ/mol)

### CBS and OC=O, S···H

distance (Å)	interaction energy (kJ/mol)
1.99	-12
2.19	-23
2.39	-26
2.59	-25
2.79	-21
3.09	-16
3.39	-12
3.89	-7
4.39	-4
5.39	-2
6.39	-1
8.39	0

### CC(=S)OCF and CNC(C)=O, S···C

distance (Å)	interaction energy (kJ/mol)
3.39	-24
3.59	-35
3.79	-37
3.99	-36
4.19	-32
4.49	-27
4.79	-21
5.29	-15
5.79	-11
6.79	-6
7.79	-3
9.79	-2

### c1cc[nH+]cc1 and S=C=S, H···S

distance (Å)	interaction energy (kJ/mol)
2.00	-15
2.20	-27
2.40	-30
2.60	-29
2.80	-25
3.10	-20
3.40	-15
3.90	-10
4.40	-7
5.40	-3
6.40	-2
8.40	-1

### C=C(C)C1C=C1 and C#N, C···C

distance (Å)	interaction energy (kJ/mol)
3.06	-12
3.26	-17
3.46	-18
3.66	-17
3.86	-16
4.16	-13
4.46	-10
4.96	-7
5.46	-4
6.46	-2
7.46	-1
9.46	0

### C[C@@H](CN)CF and C, C···C

distance (Å)	interaction energy (kJ/mol)
3.42	-2
3.62	-5
3.82	-6
4.02	-5
4.22	-5
4.52	-3
4.82	-2
5.32	-1
5.82	-1
6.82	0
7.82	0
9.82	0

### O=CCC(F)F and CSC, C···S

distance (Å)	interaction energy (kJ/mol)
2.86	-13
3.06	-21
3.26	-23
3.46	-22
3.66	-20
3.96	-15
4.26	-12
4.76	-7
5.26	-5
6.26	-2
7.26	-1
9.26	0